Calculated bond lengths and angles of C#CC[C@@H]1NC(=O)[C@H]1CC (gas phase, atoms numbered as in the SMILES, hydrogens last)

bond     length (Å)
C1#C2    1.205
C2-C3    1.461
C3-C4    1.520
C4-N5    1.462
N5-C6    1.369
C6=O7    1.202
C6-C8    1.538
C8-C9    1.514
C9-C10   1.522
C8-C4    1.552
C1-H11   1.062
C3-H12   1.091
C3-H13   1.092
C4-H14   1.092
N5-H15   1.007
C8-H16   1.092
C9-H17   1.093
C9-H18   1.091
C10-H19  1.091
C10-H20  1.088
C10-H21  1.090

angle      value (degrees)
C1-C2-C3   177.5
C2-C3-C4   111.5
C3-C4-N5   114.5
C3-C4-C8   116.7
N5-C4-C8   87.5
C4-N5-C6   95.6
N5-C6-O7   133.0
N5-C6-C8   91.4
O7-C6-C8   135.6
C6-C8-C9   115.6
C6-C8-C4   85.5
C9-C8-C4   117.3
C8-C9-C10  112.1